**Conformers, calculated (isolated molecules, atoms numbered as in the SMILES, hydrogens last, from a machine-learned potential, ±0.1 kcal/mol)**

**COc1ccc(CN(C)/C=C\[Si](C)(C)C)cc1**

conformer	shape	relative energy (kcal/mol)
1	C1-O2-C3-C4 180°; C5-C6-C7-N8 47°; C6-C7-N8-C9 61°; C7-N8-C10-C11 157°; C10-C11-Si12-C13 -50°	0.00
2	C1-O2-C3-C4 179°; C5-C6-C7-N8 -134°; C6-C7-N8-C9 61°; C7-N8-C10-C11 158°; C10-C11-Si12-C13 75°	0.02
3	C1-O2-C3-C4 -1°; C5-C6-C7-N8 -38°; C6-C7-N8-C9 -64°; C7-N8-C10-C11 -153°; C10-C11-Si12-C13 174°	0.12
4	C1-O2-C3-C4 -179°; C5-C6-C7-N8 53°; C6-C7-N8-C9 62°; C7-N8-C10-C11 151°; C10-C11-Si12-C13 70°	0.22
5	C1-O2-C3-C4 0°; C5-C6-C7-N8 124°; C6-C7-N8-C9 -63°; C7-N8-C10-C11 -14°; C10-C11-Si12-C13 -179°	0.39

**CS/C=C/N(C)CB(O)O**

conformer	shape	relative energy (kcal/mol)
1	C1-S2-C3-C4 -122°; C3-C4-N5-C6 -5°; C4-N5-C7-B8 70°; N5-C7-B8-O9 -23°; C7-B8-O9-H21 -1°	0.00
2	C1-S2-C3-C4 107°; C3-C4-N5-C6 -4°; C4-N5-C7-B8 71°; N5-C7-B8-O9 -22°; C7-B8-O9-H21 -1°	0.17
3	C1-S2-C3-C4 112°; C3-C4-N5-C6 -9°; C4-N5-C7-B8 -68°; N5-C7-B8-O9 161°; C7-B8-O9-H21 -5°	2.44
4	C1-S2-C3-C4 -107°; C3-C4-N5-C6 4°; C4-N5-C7-B8 -72°; N5-C7-B8-O9 22°; C7-B8-O9-H21 1°	2.96
5	C1-S2-C3-C4 106°; C3-C4-N5-C6 -7°; C4-N5-C7-B8 79°; N5-C7-B8-O9 -180°; C7-B8-O9-H21 179°	5.24

**CS/C=C\N(C)CC#N**

conformer	shape	relative energy (kcal/mol)
1	C1-S2-C3-C4 -120°; C3-C4-N5-C6 156°; C4-N5-C7-C8 64°	0.00
2	C1-S2-C3-C4 147°; C3-C4-N5-C6 -18°; C4-N5-C7-C8 76°	2.02

**CS/C=C/N(C)C[C@@H]1CO1**

conformer	shape	relative energy (kcal/mol)
1	C1-S2-C3-C4 -118°; C3-C4-N5-C6 -8°; C4-N5-C7-C8 81°; N5-C7-C8-C9 150°	0.00
2	C1-S2-C3-C4 107°; C3-C4-N5-C6 -6°; C4-N5-C7-C8 81°; N5-C7-C8-C9 149°	0.10
3	C1-S2-C3-C4 113°; C3-C4-N5-C6 156°; C4-N5-C7-C8 77°; N5-C7-C8-C9 150°	0.67
4	C1-S2-C3-C4 107°; C3-C4-N5-C6 -6°; C4-N5-C7-C8 75°; N5-C7-C8-C9 -94°	1.12
5	C1-S2-C3-C4 107°; C3-C4-N5-C6 -157°; C4-N5-C7-C8 -78°; N5-C7-C8-C9 -99°	1.74